**Reaction thermochemistry, computed (isolated molecules, 298.15 K, machine-learned potential, ±0.8 kcal/mol)**

| reaction | type | ΔH (kcal/mol) | Gibbs energy of reaction (kcal/mol) | log10 K |
| --- | --- | --- | --- | --- |
| COCc1ccon1 + O[N+](=O)[O-] ⇌ COCc1cc([N+](=O)[O-])on1 + O | nitration of the aromatic ring with nitric acid | -20.8 | -19.5 | 14.3 |
| COCc1ccon1 + ClCl ⇌ ClCOCc1ccon1 + Cl | chlorination of a saturated carbon | -31.6 | -30.8 | 22.5 |
| COCc1ccon1 + O[N+](=O)[O-] ⇌ COCc1nocc1[N+](=O)[O-] + O | nitration of the aromatic ring with nitric acid | -23.1 | -21.7 | 15.9 |
| COCc1ccon1 + ClCl ⇌ COC(Cl)c1ccon1 + Cl | chlorination of a saturated carbon | -31.8 | -31.1 | 22.8 |
| COCc1ccon1 + ClCl ⇌ COCc1nocc1Cl + Cl | chlorination of the aromatic ring | -24.1 | -23.5 | 17.2 |
| COCc1ccon1 + ClCl ⇌ COCc1cc(Cl)on1 + Cl | chlorination of the aromatic ring | -26.0 | -25.6 | 18.7 |
| CC(CCCc1ccccc1)c1ccccc1 + C ⇌ CCCCCc1ccccc1 + Cc1ccccc1 | exchange of groups with methane | 4.9 | 0.6 | -0.4 |
| CC(CCCc1ccccc1)c1ccccc1 + ClCl ⇌ CC(CCC(Cl)c1ccccc1)c1ccccc1 + Cl | chlorination of a saturated carbon | -30.5 | -29.7 | 21.8 |
| CC(CCCc1ccccc1)c1ccccc1 + ClCl ⇌ CC(CCCc1ccc(Cl)cc1)c1ccccc1 + Cl | chlorination of the aromatic ring | -29.8 | -29.0 | 21.2 |
| CC(CCCc1ccccc1)c1ccccc1 + O[N+](=O)[O-] ⇌ CC(CCCc1cccc([N+](=O)[O-])c1)c1ccccc1 + O | nitration of the aromatic ring with nitric acid | -31.4 | -29.0 | 21.2 |
| CC(CCCc1ccccc1)c1ccccc1 + C ⇌ CCCCc1ccccc1 + CCc1ccccc1 | exchange of groups with methane | 5.0 | 0.8 | -0.6 |
| CC(CCCc1ccccc1)c1ccccc1 + O[N+](=O)[O-] ⇌ CC(CCCc1ccc([N+](=O)[O-])cc1)c1ccccc1 + O | nitration of the aromatic ring with nitric acid | -30.9 | -29.1 | 21.3 |
| CC(CCCc1ccccc1)c1ccccc1 + ClCl ⇌ CC(CC(Cl)Cc1ccccc1)c1ccccc1 + Cl | chlorination of a saturated carbon | -33.0 | -32.2 | 23.6 |
| CC(CCCc1ccccc1)c1ccccc1 + ClCl ⇌ CC(CCCc1cccc(Cl)c1)c1ccccc1 + Cl | chlorination of the aromatic ring | -30.3 | -29.3 | 21.5 |
| C=COCC=Cc1ccc(OC)cc1 + BrBr ⇌ COc1ccc(C=CCOC(Br)CBr)cc1 | addition of bromine to the C=C bond | -28.3 | -16.6 | 12.2 |
| C=COCC=Cc1ccc(OC)cc1 + O ⇌ C=COCCC(O)c1ccc(OC)cc1 | addition of water to the C=C bond | -9.3 | 3.1 | -2.2 |
| C=COCC=Cc1ccc(OC)cc1 + Cl ⇌ COc1ccc(C=CCOCCCl)cc1 | addition of hydrogen chloride to the C=C bond | -10.2 | 0.2 | -0.1 |
| C=COCC=Cc1ccc(OC)cc1 + Cl ⇌ C=COCC(Cl)Cc1ccc(OC)cc1 | addition of hydrogen chloride to the C=C bond | -14.2 | -2.7 | 2.0 |
| C=COCC=Cc1ccc(OC)cc1 + O[N+](=O)[O-] ⇌ C=COCC=Cc1ccc(OC)cc1[N+](=O)[O-] + O | nitration of the aromatic ring with nitric acid | -26.7 | -25.1 | 18.4 |
| C=COCC=Cc1ccc(OC)cc1 + ClCl ⇌ C=COC(Cl)C=Cc1ccc(OC)cc1 + Cl | chlorination of a saturated carbon | -31.5 | -30.6 | 22.4 |
| C=COCC=Cc1ccc(OC)cc1 + [H][H] ⇌ CCOCC=Cc1ccc(OC)cc1 | hydrogenation of the C=C bond | -26.7 | -18.6 | 13.6 |
| C=COCC=Cc1ccc(OC)cc1 + C=CC=C ⇌ COc1ccc(C=CCOC2CC=CCC2)cc1 | Diels-Alder reaction with 1,3-butadiene | -37.1 | -21.9 | 16.1 |